## Conformers (calculated, isolated molecules, atoms numbered as in the SMILES, hydrogens last, ±0.1 kcal/mol)

### O=C1OC[C@@H](C(F)(F)F)[C@H]1Cc1ccccc1

conformer,shape,energy above the lowest (kcal/mol)
1,C4-C5-C6-F7 -176°; C5-C10-C11-C12 -73°; C10-C11-C12-C13 119°,0.00
2,C4-C5-C6-F7 63°; C5-C10-C11-C12 -156°; C10-C11-C12-C13 86°,1.20
3,C4-C5-C6-F7 52°; C5-C10-C11-C12 66°; C10-C11-C12-C13 -115°,1.56
4,C4-C5-C6-F7 -67°; C5-C10-C11-C12 179°; C10-C11-C12-C13 84°,1.68
5,C4-C5-C6-F7 179°; C5-C10-C11-C12 -86°; C10-C11-C12-C13 125°,2.07

### Nc1ccc(NC(C(=O)O)C(=O)O)cc1

conformer,shape,energy above the lowest (kcal/mol)
1,H16-N1-C2-C3 155°; C4-C5-N6-C7 40°; C5-N6-C7-C8 134°; N6-C7-C8-O9 -12°; C7-C8-O10-H22 -11°; hydrogen bond N6-H···O9 2.12 Å; hydrogen bond O10-H···O12 1.86 Å,0.00
2,H16-N1-C2-C3 28°; C4-C5-N6-C7 153°; C5-N6-C7-C8 92°; N6-C7-C8-O9 -159°; C7-C8-O10-H22 -6°; hydrogen bond N6-H···O12 2.14 Å,3.16
3,H16-N1-C2-C3 -157°; C4-C5-N6-C7 159°; C5-N6-C7-C8 81°; N6-C7-C8-O9 -160°; C7-C8-O10-H22 -6°; hydrogen bond O13-H···O9 1.74 Å,3.17
4,H16-N1-C2-C3 156°; C4-C5-N6-C7 68°; C5-N6-C7-C8 90°; N6-C7-C8-O9 26°; C7-C8-O10-H22 -177°,3.81

### C(/C=C/c1ccncc1)=N/[C@@H]1CO1

conformer,shape,energy above the lowest (kcal/mol)
1,N10-C1-C2-C3 179°; C2-C3-C4-C5 174°; C1-N10-C11-C12 95°,0.00
2,N10-C1-C2-C3 179°; C2-C3-C4-C5 -6°; C1-N10-C11-C12 -130°,1.91
3,N10-C1-C2-C3 -180°; C2-C3-C4-C5 -171°; C1-N10-C11-C12 -127°,1.95
4,N10-C1-C2-C3 -35°; C2-C3-C4-C5 -171°; C1-N10-C11-C12 162°,4.25

### C(=C/c1ccncc1)/C=N/[C@@H]1CO1

conformer,shape,energy above the lowest (kcal/mol)
1,C1-C2-C3-C4 141°; C2-C1-C9-N10 176°; C9-N10-C11-C12 80°,0.00
2,C1-C2-C3-C4 140°; C2-C1-C9-N10 176°; C9-N10-C11-C12 -151°,1.44

### C(=C\c1ccncc1)/C=N/[C@@H]1CO1

conformer,shape,energy above the lowest (kcal/mol)
1,C1-C2-C3-C4 -176°; C2-C1-C9-N10 -179°; C9-N10-C11-C12 77°,0.00
2,C1-C2-C3-C4 -178°; C2-C1-C9-N10 -179°; C9-N10-C11-C12 -151°,1.54
3,C1-C2-C3-C4 -3°; C2-C1-C9-N10 3°; C9-N10-C11-C12 79°,2.56
4,C1-C2-C3-C4 2°; C2-C1-C9-N10 0°; C9-N10-C11-C12 -151°,3.91

### CCCO/C=C\Cc1ccccc1

conformer,shape,energy above the lowest (kcal/mol)
1,C1-C2-C3-O4 58°; C2-C3-O4-C5 72°; C3-O4-C5-C6 -155°; C5-C6-C7-C8 -101°; C6-C7-C8-C9 65°,0.00
2,C1-C2-C3-O4 64°; C2-C3-O4-C5 -178°; C3-O4-C5-C6 179°; C5-C6-C7-C8 105°; C6-C7-C8-C9 119°,0.16
3,C1-C2-C3-O4 -63°; C2-C3-O4-C5 179°; C3-O4-C5-C6 179°; C5-C6-C7-C8 117°; C6-C7-C8-C9 -76°,0.23
4,C1-C2-C3-O4 -59°; C2-C3-O4-C5 -72°; C3-O4-C5-C6 159°; C5-C6-C7-C8 -118°; C6-C7-C8-C9 -75°,0.35